Electron affinities of radicals, computed (isolated molecules, 298.15 K, machine-learned potential, ±0.6 kcal/mol):

radical	anion	electron affinity (kcal/mol)
[NH]c1cnnn1CCO	[NH-]c1cnnn1CCO	58.6
[NH]c1cnncn1	[NH-]c1cnncn1	71.8
Nc1cnnn1CC[O]	Nc1cnnn1CC[O-]	71.8
[NH]c1cnncc1NC(=O)NC1Cc2onnc2C1B(O)O	[NH-]c1cnncc1NC(=O)NC1Cc2onnc2C1B(O)O	81.0
Nc1cnncc1NC(=O)[N]C1Cc2onnc2C1B(O)O	Nc1cnncc1NC(=O)[N-]C1Cc2onnc2C1B(O)O	97.5
Nc1cnncc1NC(=O)NC1Cc2onnc2C1B([O])O	Nc1cnncc1NC(=O)NC1Cc2onnc2C1B([O-])O	107.4